Effects of one substituent, calculated (isolated molecules, 298.15 K, from a machine-learned potential, ±0.02 eV)

Bond dissociation enthalpy:

{"substituent": "phenyl", "molecule": "ClC(CCc1cccs1)c1ccccc1", "product": "Cl[C](CCc1cccs1)c1ccccc1 + [H]", "bond_dissociation_enthalpy_ev": 3.729}
{"substituent": "4-fluorophenyl", "molecule": "Fc1ccc(C(Cl)CCc2cccs2)cc1", "product": "Fc1ccc([C](Cl)CCc2cccs2)cc1 + [H]", "bond_dissociation_enthalpy_ev": 3.731}
{"substituent": "isopropyl", "molecule": "CC(C)C(Cl)CCc1cccs1", "product": "CC(C)[C](Cl)CCc1cccs1 + [H]", "bond_dissociation_enthalpy_ev": 4.162}
{"substituent": "cyclobutyl", "molecule": "ClC(CCc1cccs1)C1CCC1", "product": "Cl[C](CCc1cccs1)C1CCC1 + [H]", "bond_dissociation_enthalpy_ev": 4.175}
{"substituent": "methoxymethyl", "molecule": "COCC(Cl)CCc1cccs1", "product": "COC[C](Cl)CCc1cccs1 + [H]", "bond_dissociation_enthalpy_ev": 4.186}
{"substituent": "propargyl", "molecule": "C#CCC(Cl)CCc1cccs1", "product": "C#CC[C](Cl)CCc1cccs1 + [H]", "bond_dissociation_enthalpy_ev": 4.219}
{"substituent": "difluoromethyl", "molecule": "FC(F)C(Cl)CCc1cccs1", "product": "FC(F)[C](Cl)CCc1cccs1 + [H]", "bond_dissociation_enthalpy_ev": 4.252}
{"substituent": "H", "molecule": "ClCCCc1cccs1", "product": "Cl[CH]CCc1cccs1 + [H]", "bond_dissociation_enthalpy_ev": 4.260}

{"substituent": "aminomethyl", "molecule": "C#Cc1cncc(CN)c1", "product": "C#Cc1[c]ncc(CN)c1 + [H]", "bond_dissociation_enthalpy_ev": 4.696}
{"substituent": "isopropyl", "molecule": "C#Cc1cncc(C(C)C)c1", "product": "C#Cc1[c]ncc(C(C)C)c1 + [H]", "bond_dissociation_enthalpy_ev": 4.697}
{"substituent": "methoxycarbonyl", "molecule": "C#Cc1cncc(C(=O)OC)c1", "product": "C#Cc1[c]ncc(C(=O)OC)c1 + [H]", "bond_dissociation_enthalpy_ev": 4.704}
{"substituent": "vinyl", "molecule": "C#Cc1cncc(C=C)c1", "product": "C#Cc1[c]ncc(C=C)c1 + [H]", "bond_dissociation_enthalpy_ev": 4.707}
{"substituent": "phenyl", "molecule": "C#Cc1cncc(-c2ccccc2)c1", "product": "C#Cc1[c]ncc(-c2ccccc2)c1 + [H]", "bond_dissociation_enthalpy_ev": 4.707}
{"substituent": "ethynyl", "molecule": "C#Cc1cncc(C#C)c1", "product": "C#Cc1[c]ncc(C#C)c1 + [H]", "bond_dissociation_enthalpy_ev": 4.713}
{"substituent": "methylthio", "molecule": "C#Cc1cncc(SC)c1", "product": "C#Cc1[c]ncc(SC)c1 + [H]", "bond_dissociation_enthalpy_ev": 4.714}
{"substituent": "cyano", "molecule": "C#Cc1cncc(C#N)c1", "product": "C#Cc1[c]ncc(C#N)c1 + [H]", "bond_dissociation_enthalpy_ev": 4.727}
{"substituent": "nitro", "molecule": "C#Cc1cncc([N+](=O)[O-])c1", "product": "C#Cc1[c]ncc([N+](=O)[O-])c1 + [H]", "bond_dissociation_enthalpy_ev": 4.737}
{"substituent": "amino", "molecule": "C#Cc1cncc(N)c1", "product": "C#Cc1[c]ncc(N)c1 + [H]", "bond_dissociation_enthalpy_ev": 4.739}
{"substituent": "hydroxy", "molecule": "C#Cc1cncc(O)c1", "product": "C#Cc1[c]ncc(O)c1 + [H]", "bond_dissociation_enthalpy_ev": 4.742}
{"substituent": "acetamido", "molecule": "C#Cc1cncc(NC(C)=O)c1", "product": "C#Cc1[c]ncc(NC(C)=O)c1 + [H]", "bond_dissociation_enthalpy_ev": 4.745}

Proton affinity:

{"substituent": "cyano", "molecule": "CCC1CN(C#N)CCO1", "product": "CCC1CN(C#N)CC[OH+]1", "proton_affinity_ev": 8.131}
{"substituent": "formyl", "molecule": "CCC1CN(C=O)CCO1", "product": "CCC1CN(C=O)CC[OH+]1", "proton_affinity_ev": 8.340}
{"substituent": "bromo", "molecule": "CCC1CN(Br)CCO1", "product": "CCC1CN(Br)CC[OH+]1", "proton_affinity_ev": 8.420}
{"substituent": "ethynyl", "molecule": "C#CN1CCOC(CC)C1", "product": "C#CN1CC[OH+]C(CC)C1", "proton_affinity_ev": 8.432}
{"substituent": "methoxycarbonyl", "molecule": "CCC1CN(C(=O)OC)CCO1", "product": "CCC1CN(C(=O)OC)CC[OH+]1", "proton_affinity_ev": 8.537}
{"substituent": "methylthio", "molecule": "CCC1CN(SC)CCO1", "product": "CCC1CN(SC)CC[OH+]1", "proton_affinity_ev": 8.543}
{"substituent": "hydroxy", "molecule": "CCC1CN(O)CCO1", "product": "CCC1CN(O)CC[OH+]1", "proton_affinity_ev": 8.554}
{"substituent": "H", "molecule": "CCC1CNCCO1", "product": "CCC1CNCC[OH+]1", "proton_affinity_ev": 8.573}
{"substituent": "vinyl", "molecule": "C=CN1CCOC(CC)C1", "product": "C=CN1CC[OH+]C(CC)C1", "proton_affinity_ev": 8.578}
{"substituent": "phenyl", "molecule": "CCC1CN(c2ccccc2)CCO1", "product": "CCC1CN(c2ccccc2)CC[OH+]1", "proton_affinity_ev": 8.662}
{"substituent": "cyclopropyl", "molecule": "CCC1CN(C2CC2)CCO1", "product": "CCC1CN(C2CC2)CC[OH+]1", "proton_affinity_ev": 8.674}
{"substituent": "benzyl", "molecule": "CCC1CN(Cc2ccccc2)CCO1", "product": "CCC1CN(Cc2ccccc2)CC[OH+]1", "proton_affinity_ev": 8.729}